**Bond strengths, computed (gas phase, 298.15 K, machine-learned potential, ±0.02 eV)**

OB(O)N1CCCN1:

bond	radicals formed	bond dissociation enthalpy (eV)
B-O	hydroxyl radical, [OH] + O[B]N1CCCN1	6.433
B-N	O[B]O + C1C[N]NC1	4.450
C-H	OB(O)N1C[CH]CN1 + hydrogen atom, [H]	4.268
O-H	[O]B(O)N1CCCN1 + hydrogen atom, [H]	4.176
C-H	OB(O)N1CC[CH]N1 + hydrogen atom, [H]	4.133
C-H	OB(O)N1[CH]CCN1 + hydrogen atom, [H]	3.972
N-H	OB(O)N1CCC[N]1 + hydrogen atom, [H]	3.236

C=CC=C(C=O)CCO:

bond	radicals formed	bond dissociation enthalpy (eV)
C-C	vinyl radical, [CH]=C + [CH]=C(C=O)CCO	5.130
C-H	[CH]=CC=C(C=O)CCO + hydrogen atom, [H]	4.853
C-C	C=CC=[C]C=O + [CH2]CO	4.587
O-H	C=CC=C(C=O)CC[O] + hydrogen atom, [H]	4.566
C-H	C=C[C]=C(C=O)CCO + hydrogen atom, [H]	4.469
C-H	C=[C]C=C(C=O)CCO + hydrogen atom, [H]	4.235
C-C	C=CC=[C]CCO + formyl radical, [CH]=O	4.207
C-O	[CH2]CC(C=O)=CC=C + hydroxyl radical, [OH]	4.163
C-H	C=CC=C(C=O)C[CH]O + hydrogen atom, [H]	4.048
C-H	C=CC=C([C]=O)CCO + hydrogen atom, [H]	3.949
C-H	C=CC=C([CH]CO)C=O + hydrogen atom, [H]	3.751
C-C	[CH2]C(C=O)=CC=C + [CH2]O	3.102